## Bond strengths (calculated, isolated molecules, 298.15 K, some bonds left out, ±2 kJ/mol)

### O=C(OCC(F)(F)F)c1cccc(Cl)c1

{"bond": "C-F", "radicals_formed": "O=C(OC[C](F)F)c1cccc(Cl)c1 + [F]", "bond_dissociation_enthalpy_kj_per_mol": 531}
{"bond": "C-H", "radicals_formed": "O=C(OCC(F)(F)F)c1[c]c(Cl)ccc1 + [H]", "bond_dissociation_enthalpy_kj_per_mol": 485}
{"bond": "C-H", "radicals_formed": "O=C(OCC(F)(F)F)c1[c]ccc(Cl)c1 + [H]", "bond_dissociation_enthalpy_kj_per_mol": 480}
{"bond": "C-H", "radicals_formed": "O=C(OCC(F)(F)F)c1cc[c]c(Cl)c1 + [H]", "bond_dissociation_enthalpy_kj_per_mol": 480}
{"bond": "C-H", "radicals_formed": "O=C(OCC(F)(F)F)c1c[c]cc(Cl)c1 + [H]", "bond_dissociation_enthalpy_kj_per_mol": 475}
{"bond": "C-C", "radicals_formed": "O=[C]OCC(F)(F)F + Clc1c[c]ccc1", "bond_dissociation_enthalpy_kj_per_mol": 455}
{"bond": "C-O", "radicals_formed": "O=[C]c1cccc(Cl)c1 + [O]CC(F)(F)F", "bond_dissociation_enthalpy_kj_per_mol": 420}
{"bond": "C-H", "radicals_formed": "O=C(O[CH]C(F)(F)F)c1cccc(Cl)c1 + [H]", "bond_dissociation_enthalpy_kj_per_mol": 418}
{"bond": "C-Cl", "radicals_formed": "O=C(OCC(F)(F)F)c1c[c]ccc1 + [Cl]", "bond_dissociation_enthalpy_kj_per_mol": 404}
{"bond": "C-C", "radicals_formed": "[CH2]OC(=O)c1cccc(Cl)c1 + F[C](F)F", "bond_dissociation_enthalpy_kj_per_mol": 402}
{"bond": "C-O", "radicals_formed": "[O]C(=O)c1cccc(Cl)c1 + [CH2]C(F)(F)F", "bond_dissociation_enthalpy_kj_per_mol": 369}

### CC(=O)NCCCCC(N)=O

{"bond": "N-H", "radicals_formed": "CC(=O)NCCCCC([NH])=O + [H]", "bond_dissociation_enthalpy_kj_per_mol": 475}
{"bond": "C-N", "radicals_formed": "CC(=O)NCCCC[C]=O + [NH2]", "bond_dissociation_enthalpy_kj_per_mol": 422}
{"bond": "C-N", "radicals_formed": "C[C]=O + [NH]CCCCC(N)=O", "bond_dissociation_enthalpy_kj_per_mol": 416}
{"bond": "C-N", "radicals_formed": "CC([NH])=O + [CH2]CCCC(N)=O", "bond_dissociation_enthalpy_kj_per_mol": 415}
{"bond": "C-H", "radicals_formed": "CC(=O)NCC[CH]CC(N)=O + [H]", "bond_dissociation_enthalpy_kj_per_mol": 414}
{"bond": "C-H", "radicals_formed": "CC(=O)NC[CH]CCC(N)=O + [H]", "bond_dissociation_enthalpy_kj_per_mol": 412}
{"bond": "C-H", "radicals_formed": "[CH2]C(=O)NCCCCC(N)=O + [H]", "bond_dissociation_enthalpy_kj_per_mol": 411}
{"bond": "C-H", "radicals_formed": "CC(=O)N[CH]CCCC(N)=O + [H]", "bond_dissociation_enthalpy_kj_per_mol": 405}
{"bond": "C-C", "radicals_formed": "[CH2]CNC(C)=O + [CH2]CC(N)=O", "bond_dissociation_enthalpy_kj_per_mol": 391}
{"bond": "C-H", "radicals_formed": "CC(=O)NCCC[CH]C(N)=O + [H]", "bond_dissociation_enthalpy_kj_per_mol": 389}
{"bond": "C-C", "radicals_formed": "[CH2]CCCNC(C)=O + N[C]=O", "bond_dissociation_enthalpy_kj_per_mol": 380}
{"bond": "C-C", "radicals_formed": "[CH2]CCNC(C)=O + [CH2]C(N)=O", "bond_dissociation_enthalpy_kj_per_mol": 375}
{"bond": "C-C", "radicals_formed": "[CH3] + NC(=O)CCCCN[C]=O", "bond_dissociation_enthalpy_kj_per_mol": 369}
{"bond": "C-C", "radicals_formed": "[CH2]NC(C)=O + [CH2]CCC(N)=O", "bond_dissociation_enthalpy_kj_per_mol": 363}

### O=NCCB(O)O

{"bond": "B-O", "radicals_formed": "O=NCC[B]O + [OH]", "bond_dissociation_enthalpy_kj_per_mol": 631}
{"bond": "O-H", "radicals_formed": "[O]B(O)CCN=O + [H]", "bond_dissociation_enthalpy_kj_per_mol": 480}
{"bond": "C-B", "radicals_formed": "[CH2]CN=O + O[B]O", "bond_dissociation_enthalpy_kj_per_mol": 435}
{"bond": "C-H", "radicals_formed": "O=NC[CH]B(O)O + [H]", "bond_dissociation_enthalpy_kj_per_mol": 400}
{"bond": "C-H", "radicals_formed": "O=N[CH]CB(O)O + [H]", "bond_dissociation_enthalpy_kj_per_mol": 284}
{"bond": "C-C", "radicals_formed": "[CH2]N=O + [CH2]B(O)O", "bond_dissociation_enthalpy_kj_per_mol": 240}
{"bond": "C-N", "radicals_formed": "[N]=O + [CH2]CB(O)O", "bond_dissociation_enthalpy_kj_per_mol": 170}

### FN1CCC(Cl)C1

{"bond": "C-H", "radicals_formed": "FN1C[CH]C(Cl)C1 + [H]", "bond_dissociation_enthalpy_kj_per_mol": 411}
{"bond": "C-H", "radicals_formed": "FN1CC[C](Cl)C1 + [H]", "bond_dissociation_enthalpy_kj_per_mol": 403}
{"bond": "C-Cl", "radicals_formed": "FN1C[CH]CC1 + [Cl]", "bond_dissociation_enthalpy_kj_per_mol": 345}
{"bond": "F-N", "radicals_formed": "[F] + ClC1CC[N]C1", "bond_dissociation_enthalpy_kj_per_mol": 286}